Calculated isomers (gas phase, 298.15 K):

C6H12BN3O4 (±1 kJ/mol):

| isomer | enthalpy above the lowest of these (kJ/mol) |
| --- | --- |
| O=[N+]([O-])[C@@H]1C[C@H]2NCN(B(O)O)[C@H]2C1 | 0 |
| O=[N+]([O-])[C@@H]1C[C@@H]2NCN(B(O)O)[C@@H]2C1 | 12 |
| O=[N+]([O-])[C@@H]1C[C@@H]2NCN(B(O)O)[C@H]2C1 | 62 |
| O=[N+]([O-])[C@H]1C[C@@H]2NCN(B(O)O)[C@H]2C1 | 62 |

C7H14NO2PS (±2 kJ/mol):

| isomer | enthalpy above the lowest of these (kJ/mol) |
| --- | --- |
| CC(=O)NCSC(=O)CP(C)C | 0 |
| CC(=O)NCC(=O)SCP(C)C | 19 |
| CC(=O)NCOC(=S)CP(C)C | 44 |
| CC(=O)NCC(=S)OCP(C)C | 74 |

C6H6O3 (±0.8 kJ/mol):

| isomer | enthalpy above the lowest of these (kJ/mol) |
| --- | --- |
| C#C[C@@H]1O[C@H]1OC(C)=O | 0 |
| C#C[C@@H]1O[C@@H]1OC(C)=O | 3 |

C12H20FN3O (±1.1 kJ/mol):

| isomer | enthalpy above the lowest of these (kJ/mol) |
| --- | --- |
| CCc1c([C@@H](C)[C@H](F)CN)cc(CN)nc1O | 0 |
| CCc1c([C@@H](C)[C@@H](F)CN)cc(CN)nc1O | 8 |

C15H16N8O (±1.4 kJ/mol):

| isomer | enthalpy above the lowest of these (kJ/mol) |
| --- | --- |
| C#C[C@@]12[C@@H](CC[C@@H]1/C=N/c1nnc[nH]1)C[C@@H]2NC(=O)c1nnc[nH]1 | 0 |
| C#C[C@@]12[C@@H](CC[C@H]1/C=N/c1nnc[nH]1)C[C@H]2NC(=O)c1nnc[nH]1 | 15 |
| C#C[C@@]12[C@@H](CC[C@@H]1/C=N\c1nnc[nH]1)C[C@H]2NC(=O)c1nnc[nH]1 | 21 |
| C#C[C@@]12[C@H](CC[C@@H]1/C=N/c1nnc[nH]1)C[C@H]2NC(=O)c1nnc[nH]1 | 85 |

C11H16 (±0.9 kJ/mol):

| isomer | enthalpy above the lowest of these (kJ/mol) |
| --- | --- |
| C#CC/C=C/C(=C)C(C)(C)C | 0 |
| C#CC/C=C\C(=C)C(C)(C)C | 6 |